Bond strengths, computed (gas phase, 298.15 K, some bonds left out, from a machine-learned potential, ±2 kJ/mol):

NC(=O)c1cnccc1Br:

bond: radicals formed; bond dissociation enthalpy (kJ/mol)
- C-H: NC(=O)c1cnc[c]c1Br + [H] (hydrogen atom); 478
- N-H: [NH]C(=O)c1cnccc1Br + [H] (hydrogen atom); 465
- C-H: NC(=O)c1cn[c]cc1Br + [H] (hydrogen atom); 452
- C-H: NC(=O)c1[c]nccc1Br + [H] (hydrogen atom); 447
- C-C: N[C]=O + Brc1[c]cncc1; 413
- C-N: [NH2] (amino radical) + O=[C]c1cnccc1Br; 408
- C-Br: NC(=O)c1[c]ccnc1 + [Br] (bromine atom); 321

COC(=O)C(CCSC)CC(F)(F)F:

- C-F: COC(=O)C(CCSC)C[C](F)F + [F] (fluorine atom); 528
- C-H: COC(=O)C([CH]C(F)(F)F)CCSC + [H] (hydrogen atom); 427
- C-O: C[O] (methoxy radical) + CSCCC([C]=O)CC(F)(F)F; 425
- C-H: [CH2]OC(=O)C(CCSC)CC(F)(F)F + [H] (hydrogen atom); 419
- C-C: [CH2]C(CCSC)C(=O)OC + F[C](F)F; 419
- C-H: COC(=O)C([CH]CSC)CC(F)(F)F + [H] (hydrogen atom); 408
- C-H: [CH2]SCCC(CC(F)(F)F)C(=O)OC + [H] (hydrogen atom); 391
- C-H: COC(=O)C(C[CH]SC)CC(F)(F)F + [H] (hydrogen atom); 388
- C-C: CO[C]=O + CSCC[CH]CC(F)(F)F; 386
- C-H: COC(=O)[C](CCSC)CC(F)(F)F + [H] (hydrogen atom); 382
- C-O: [CH3] (methyl radical) + CSCCC(CC(F)(F)F)C([O])=O; 374
- C-C: COC(=O)[CH]CCSC + [CH2]C(F)(F)F; 354
- C-C: COC(=O)[CH]CC(F)(F)F + [CH2]CSC; 347
- C-C: [CH2]C(CC(F)(F)F)C(=O)OC + [CH2]SC; 346
- C-S: COC(=O)C(CC[S])CC(F)(F)F + [CH3] (methyl radical); 309
- C-S: [CH2]CC(CC(F)(F)F)C(=O)OC + C[S]; 305

CC(=O)OC(C)(C)CC(F)(F)F:

- C-F: CC(=O)OC(C)(C)C[C](F)F + [F] (fluorine atom); 528
- C-H: [CH2]C(C)(CC(F)(F)F)OC(C)=O + [H] (hydrogen atom); 430
- C-H: CC(=O)OC(C)(C)[CH]C(F)(F)F + [H] (hydrogen atom); 426
- C-C: [CH2]C(C)(C)OC(C)=O + F[C](F)F; 417
- C-O: C[C]=O (acetyl radical) + CC(C)([O])CC(F)(F)F; 415
- C-H: [CH2]C(=O)OC(C)(C)CC(F)(F)F + [H] (hydrogen atom); 413
- C-C: [CH3] (methyl radical) + CC(C)(CC(F)(F)F)O[C]=O; 390
- C-C: C[C](C)OC(C)=O + [CH2]C(F)(F)F; 374
- C-C: C[C](CC(F)(F)F)OC(C)=O + [CH3] (methyl radical); 366
- C-O: CC([O])=O + C[C](C)CC(F)(F)F; 359

Nc1ccc(OO)cc1:

- C-H: Nc1c[c]c(OO)cc1 + [H] (hydrogen atom); 478
- C-H: Nc1[c]cc(OO)cc1 + [H] (hydrogen atom); 473
- C-N: [NH2] (amino radical) + OOc1cc[c]cc1; 433
- N-H: [NH]c1ccc(OO)cc1 + [H] (hydrogen atom); 370
- O-H: Nc1ccc(O[O])cc1 + [H] (hydrogen atom); 353
- C-O: Nc1cc[c]cc1 + [O]O; 346
- O-O: Nc1ccc([O])cc1 + [OH] (hydroxyl radical); 66

C[SiH2]CC(=O)O:

- O-H: C[SiH2]CC([O])=O + [H] (hydrogen atom); 450
- C-O: C[SiH2]C[C]=O + [OH] (hydroxyl radical); 450
- C-H: [CH2][SiH2]CC(=O)O + [H] (hydrogen atom); 420
- C-H: C[SiH2][CH]C(=O)O + [H] (hydrogen atom); 399
- Si-H: C[SiH]CC(=O)O + [H] (hydrogen atom); 385
- C-C: [CH2][SiH2]C + O=[C]O; 382
- C-Si: [CH3] (methyl radical) + O=C(O)C[SiH2]; 380
- C-Si: C[SiH2] + [CH2]C(=O)O; 357

CS(=O)(=O)C1CCCC(C2CC2)O1:

- C-H: CS(=O)(=O)C1CCCC(C2[CH]C2)O1 + [H] (hydrogen atom); 458
- C-H: CS(=O)(=O)C1CCCC([C]2CC2)O1 + [H] (hydrogen atom); 452
- C-H: [CH2]S(=O)(=O)C1CCCC(C2CC2)O1 + [H] (hydrogen atom); 438
- C-H: CS(=O)(=O)C1CC[CH]C(C2CC2)O1 + [H] (hydrogen atom); 419
- C-H: CS(=O)(=O)C1C[CH]CC(C2CC2)O1 + [H] (hydrogen atom); 415
- C-C: CS(=O)(=O)C1CCC[CH]O1 + [CH]1CC1; 412
- C-H: CS(=O)(=O)[C]1CCCC(C2CC2)O1 + [H] (hydrogen atom); 395
- C-H: CS(=O)(=O)C1CCC[C](C2CC2)O1 + [H] (hydrogen atom); 395
- C-S: [CH3] (methyl radical) + O=[S](=O)C1CCCC(C2CC2)O1; 302
- C-S: C[S](=O)=O + [CH]1CCCC(C2CC2)O1; 285